# Calculated conformers (gas phase, atoms numbered as in the SMILES, hydrogens last, machine-learned potential, ±0.1 kcal/mol)

## C[C@H]1CCC[C@H]1[C@@H](C)c1cnn[nH]1

conformer: shape | ΔE (kcal/mol)
- 1: C5-C6-C7-C8 180°; C6-C7-C9-C10 117° | 0.00
- 2: C5-C6-C7-C8 -69°; C6-C7-C9-C10 114° | 1.80
- 3: C5-C6-C7-C8 -158°; C6-C7-C9-C10 112° | 2.54
- 4: C5-C6-C7-C8 -68°; C6-C7-C9-C10 -68° | 3.03

## C[C@H]1CCC[C@@H]1[C@H](C)c1cnn[nH]1

- 1: C5-C6-C7-C8 59°; C6-C7-C9-C10 93° | 0.00
- 2: C5-C6-C7-C8 65°; C6-C7-C9-C10 -86° | 0.29
- 3: C5-C6-C7-C8 177°; C6-C7-C9-C10 -117° | 0.47
- 4: C5-C6-C7-C8 177°; C6-C7-C9-C10 85° | 0.60
- 5: C5-C6-C7-C8 -55°; C6-C7-C9-C10 -84° | 1.14